# Tautomeric equilibria (computed, gas phase, 298.15 K, from a machine-learned potential, ±0.4 kcal/mol)

tautomer A,tautomer B,ΔH (A to B) (kcal/mol),ΔG (A to B) (kcal/mol)
COC(O)=CC(C)Cc1ccccc1,COC(=O)CC(C)Cc1ccccc1,-25.8,-25.8
COC(O)=CN=CCF,COC(=O)CN=CCF,-16.3,-16.5
NC(O)=NC1CCC1,NC(=O)NC1CCC1,-13.8,-14.1
N=C(O)NC1CCC1,NC(=O)NC1CCC1,-14.0,-14.0